**Enthalpies of isomers (calculated, gas phase, 298.15 K)**

**C7H15N3O3 (±1 kJ/mol)**

{"isomer": "C[C@@H](C(N)=O)[C@@]1(NN)C[C@@H](O)CO1", "enthalpy_above_the_lowest_of_these_kj_per_mol": 18}
{"isomer": "C[C@@H](C(N)=O)[C@]1(NN)C[C@H](O)CO1", "enthalpy_above_the_lowest_of_these_kj_per_mol": 12}
{"isomer": "C[C@@H](C(N)=O)[C@]1(NN)C[C@@H](O)CO1", "enthalpy_above_the_lowest_of_these_kj_per_mol": 11}
{"isomer": "C[C@@H](C(N)=O)[C@@]1(NN)C[C@H](O)CO1", "enthalpy_above_the_lowest_of_these_kj_per_mol": 0}

**C11H13NO (±2 kJ/mol)**

{"isomer": "CC#C/C=C/C=C/C=C/NC(C)=O", "enthalpy_above_the_lowest_of_these_kj_per_mol": 197}
{"isomer": "COc1ccc(C=C=CCN)cc1", "enthalpy_above_the_lowest_of_these_kj_per_mol": 181}
{"isomer": "COCC=C=Cc1ccc(N)cc1", "enthalpy_above_the_lowest_of_these_kj_per_mol": 175}
{"isomer": "Nc1ccc(C=C=CCCO)cc1", "enthalpy_above_the_lowest_of_these_kj_per_mol": 125}
{"isomer": "O/C(=C\\c1ccncc1)CC1CC1", "enthalpy_above_the_lowest_of_these_kj_per_mol": 114}
{"isomer": "C=C(C)/C=C(\\O)Cc1ccncc1", "enthalpy_above_the_lowest_of_these_kj_per_mol": 74}
{"isomer": "C=C(C)C/C(O)=C/c1ccncc1", "enthalpy_above_the_lowest_of_these_kj_per_mol": 70}
{"isomer": "C=CC/C(O)=C/c1ccc(N)cc1", "enthalpy_above_the_lowest_of_these_kj_per_mol": 63}
{"isomer": "C=C/C=C(\\O)Cc1ccc(N)cc1", "enthalpy_above_the_lowest_of_these_kj_per_mol": 54}
{"isomer": "CCCC(=O)/C=C/c1ccncc1", "enthalpy_above_the_lowest_of_these_kj_per_mol": 38}
{"isomer": "Cc1ccc(/C=C/C(=O)CN)cc1", "enthalpy_above_the_lowest_of_these_kj_per_mol": 22}
{"isomer": "CCC(=O)/C=C/c1ccc(N)cc1", "enthalpy_above_the_lowest_of_these_kj_per_mol": 0}

**C17H22ClN3OS (±4 kJ/mol)**

{"isomer": "COc1nncc2c1[C@@H](Cl)CN(C#CC1(SC)CCC1)CCC2", "enthalpy_above_the_lowest_of_these_kj_per_mol": 348}
{"isomer": "CN(CCCO)c1nc(/C=C\\Cl)c2c(c1C#N)C[C@@](C)(S)CC2", "enthalpy_above_the_lowest_of_these_kj_per_mol": 0}

**C16H14ClN5O (±4 kJ/mol)**

{"isomer": "CCOc1cc(N)cc2c(/N=N/c3ccccc3)c(Cl)nnc12", "enthalpy_above_the_lowest_of_these_kj_per_mol": 267}
{"isomer": "CC(C)(Cl)c1ccnc2ncnc(C(=O)Nc3ccccn3)c12", "enthalpy_above_the_lowest_of_these_kj_per_mol": 0}

**C7H8F3N (±0.9 kJ/mol)**

{"isomer": "FC(F)(F)/N=C\\C=C/C1CC1", "enthalpy_above_the_lowest_of_these_kj_per_mol": 16}
{"isomer": "FC(F)(F)/N=C\\C=C\\C1CC1", "enthalpy_above_the_lowest_of_these_kj_per_mol": 11}
{"isomer": "FC(F)(F)/N=C/C=C\\C1CC1", "enthalpy_above_the_lowest_of_these_kj_per_mol": 1}
{"isomer": "FC(F)(F)/N=C/C=C/C1CC1", "enthalpy_above_the_lowest_of_these_kj_per_mol": 0}

**C8H12OS2 (±0.9 kJ/mol)**

{"isomer": "C=C[C@@H](SC)S/C=C\\C(C)=O", "enthalpy_above_the_lowest_of_these_kj_per_mol": 9}
{"isomer": "C=C[C@@H](SC)S/C=C/C(C)=O", "enthalpy_above_the_lowest_of_these_kj_per_mol": 0}

**C7H13ClOS (±0.8 kJ/mol)**

{"isomer": "C[S@@](=O)C[C@@H](Cl)C1CCC1", "enthalpy_above_the_lowest_of_these_kj_per_mol": 2}
{"isomer": "C[S@@](=O)C[C@H](Cl)C1CCC1", "enthalpy_above_the_lowest_of_these_kj_per_mol": 0}

**C12H20N2O3S (±3 kJ/mol)**

{"isomer": "C=C[C@@H]1C[C@H]2[C@@H]1NN(CO)[C@@H]2S(=O)(=O)C1CCC1", "enthalpy_above_the_lowest_of_these_kj_per_mol": 197}
{"isomer": "O=C([C@@H]1CCCN1)[C@H]([C@H]1CCCCSC1)[N+](=O)[O-]", "enthalpy_above_the_lowest_of_these_kj_per_mol": 140}
{"isomer": "COC(=O)CS[C@@H]1CN[C@@H]2[C@@H](CC[C@@H]2/C=N/O)C1", "enthalpy_above_the_lowest_of_these_kj_per_mol": 0}